A distorted molecule: calculated positions (Å) and forces (kcal/mol/Å, ±0.2); atoms in the order of the SMILES, hydrogens last

**COc1ccc(C(C)C)o1**

Energy above the relaxed shape: 118.2 kcal/mol

atom x y z Fx Fy Fz
C1 3.138 -0.165 -2.281 6.5 106.4 -19.9
O2 1.894 0.348 -1.927 -53.1 19.9 -19.4
C3 1.331 -0.066 -0.809 58.5 -71.6 54.4
C4 1.895 -1.042 0.136 -180.6 105.8 12.9
C5 0.647 -0.976 1.193 -1.5 3.1 -56.5
C6 -0.465 -0.250 0.781 258.2 -28.3 -93.4
C7 -1.706 0.142 1.013 -41.5 81.0 142.9
C8 -1.891 1.694 1.350 293.9 -54.8 -39.7
C9 -2.693 -0.419 0.247 -104.1 -8.7 -160.4
O10 0.169 0.464 -0.563 -35.4 -20.8 33.2
H11 3.713 0.201 -1.460 37.4 -7.3 4.4
H12 3.112 -1.170 -2.362 3.4 -76.3 -10.3
H13 3.383 0.407 -3.254 -1.6 -30.7 36.8
H14 2.767 -1.577 0.187 40.0 -22.5 1.7
H15 0.451 -1.574 2.054 14.3 -12.4 12.9
H16 -1.915 -0.368 1.943 9.3 1.0 31.7
H17 -2.747 1.675 1.623 -241.6 22.8 93.4
H18 -0.986 1.935 2.167 -66.2 -5.1 -50.5
H19 -1.751 2.176 0.417 5.8 22.2 -13.6
H20 -2.599 0.143 -0.790 -11.9 -31.2 30.8
H21 -2.540 -1.512 0.008 -11.8 26.9 12.3
H22 -3.730 -0.126 0.580 22.5 -19.3 -3.5